## Reaction energies, computed (isolated molecules, 298.15 K, from a machine-learned potential, ±3 kJ/mol)

reaction: reaction enthalpy (kJ/mol)
- CCCC(Cl)C(=O)OC + ClCl -> COC(=O)C(Cl)CC(C)Cl + Cl: -134
- CCCC(Cl)C(=O)OC + ClCl -> CCCC(Cl)C(=O)OCCl + Cl: -117
- CCCC(Cl)C(=O)OC -> CCC=CC(=O)OC + Cl: 40
- CCCC(Cl)C(=O)OC + O -> CCCC(O)C(=O)OC + Cl: 4
- CCCC(Cl)C(=O)OC + C -> CCCC + COC(=O)CCl: 28
- CCCC(Cl)C(=O)OC + C -> CCCC(C)Cl + COC=O: 18
- CCCC(Cl)C(=O)OC + O -> CCCC(Cl)C(=O)O + CO: 23
- CCCC(Cl)C(F)F -> CCC=CC(F)F + Cl: 58
- CCCC(Cl)C(F)F -> CCCC=C(F)F + Cl: 78
- CCCC(Cl)C(F)F + C -> CCCC + FC(F)CCl: 26
- CCCC(Cl)C(F)F + O -> CCCC(O)C(F)F + Cl: 17
- CCCC(Cl)C(F)F + ClCl -> CCCC(Cl)(Cl)C(F)F + Cl: -109
- CCCC(Cl)C(F)F + ClCl -> FC(F)C(Cl)CCCCl + Cl: -120
- CCCC(Cl)C(F)F + C -> CCCC(C)Cl + FCF: 23
- CN(C)CC(Cl)CCO + C -> CCC(Cl)CN(C)C + CO: 34
- CN(C)CC(Cl)CCO + ClCl -> CN(CCl)CC(Cl)CCO + Cl: -128
- CN(C)CC(Cl)CCO + ClCl -> CN(C)CC(Cl)(Cl)CCO + Cl: -110
- CN(C)CC(Cl)CCO -> CN(C)CC=CCO + Cl: 71
- CN(C)CC(Cl)CCO + C -> CC(Cl)CCO + CN(C)C: 21
- CN(C)CC(Cl)CCO -> CN(C)CC(Cl)CC=O + [H][H]: 83
- CN(C)CC(Cl)CCO -> C=CC(Cl)CN(C)C + O: 53
- CN(C)CC(Cl)CCO -> CN(C)C=CCCO + Cl: 51
- CN(C)CC(Cl)Cc1ccccc1 + C -> CCN(C)C + ClCCc1ccccc1: 26
- CN(C)CC(Cl)Cc1ccccc1 -> CN(C)CC=Cc1ccccc1 + Cl: 56
- CN(C)CC(Cl)Cc1ccccc1 + C -> CC(Cl)Cc1ccccc1 + CN(C)C: 15
- CN(C)CC(Cl)Cc1ccccc1 + O[N+](=O)[O-] -> CN(C)CC(Cl)Cc1ccccc1[N+](=O)[O-] + O: -121
- CN(C)CC(Cl)Cc1ccccc1 -> CN(C)C=CCc1ccccc1 + Cl: 50
- CN(C)CC(Cl)Cc1ccccc1 + O -> CN(C)CC(O)Cc1ccccc1 + Cl: 12
- CN(C)CC(Cl)Cc1ccccc1 + ClCl -> CN(C)CC(Cl)Cc1ccccc1Cl + Cl: -121
- CN(C)CC(Cl)Cc1ccccc1 + O[N+](=O)[O-] -> CN(C)CC(Cl)Cc1ccc([N+](=O)[O-])cc1 + O: -131